**Bond dissociation enthalpy by substituent (calculated, isolated molecules, 298.15 K, machine-learned potential, ±0.02 eV)**

substituent: molecule; product; bond dissociation enthalpy (eV)
amino: NCc1nc(N)co1; NCc1nc(N)[c]o1 + [H]; 5.040
phenyl: NCc1nc(-c2ccccc2)co1; NCc1nc(-c2ccccc2)[c]o1 + [H]; 5.229
ethyl: CCc1coc(CN)n1; CCc1[c]oc(CN)n1 + [H]; 5.243
vinyl: C=Cc1coc(CN)n1; C=Cc1[c]oc(CN)n1 + [H]; 5.244
methoxy: COc1coc(CN)n1; COc1[c]oc(CN)n1 + [H]; 5.287
trifluoromethyl: NCc1nc(C(F)(F)F)co1; NCc1nc(C(F)(F)F)[c]o1 + [H]; 5.307
hydroxy: NCc1nc(O)co1; NCc1nc(O)[c]o1 + [H]; 5.340
methylsulfonyl: CS(=O)(=O)c1coc(CN)n1; CS(=O)(=O)c1[c]oc(CN)n1 + [H]; 5.343

dimethylamino: CN(C)c1ccc(C(=O)O)o1; CN(C)c1c[c]c(C(=O)O)o1 + [H]; 5.212
cyclopropyl: O=C(O)c1ccc(C2CC2)o1; O=C(O)c1[c]cc(C2CC2)o1 + [H]; 5.225
methylthio: CSc1ccc(C(=O)O)o1; CSc1c[c]c(C(=O)O)o1 + [H]; 5.226
isopropyl: CC(C)c1ccc(C(=O)O)o1; CC(C)c1c[c]c(C(=O)O)o1 + [H]; 5.226
acetyl: CC(=O)c1ccc(C(=O)O)o1; CC(=O)c1c[c]c(C(=O)O)o1 + [H]; 5.245
mercapto: O=C(O)c1ccc(S)o1; O=C(O)c1[c]cc(S)o1 + [H]; 5.249
methoxycarbonyl: COC(=O)c1ccc(C(=O)O)o1; COC(=O)c1c[c]c(C(=O)O)o1 + [H]; 5.258
cyano: N#Cc1ccc(C(=O)O)o1; N#Cc1c[c]c(C(=O)O)o1 + [H]; 5.282

phenyl: CS(=O)(=O)c1cc(-c2ccccc2)ccn1; CS(=O)(=O)c1cc(-c2ccccc2)[c]cn1 + [H]; 4.929
cyclopropyl: CS(=O)(=O)c1cc(C2CC2)ccn1; CS(=O)(=O)c1cc(C2CC2)[c]cn1 + [H]; 4.944
acetoxy: CC(=O)Oc1ccnc(S(C)(=O)=O)c1; CC(=O)Oc1[c]cnc(S(C)(=O)=O)c1 + [H]; 4.952
mercapto: CS(=O)(=O)c1cc(S)ccn1; CS(=O)(=O)c1cc(S)[c]cn1 + [H]; 4.959
ethynyl: C#Cc1ccnc(S(C)(=O)=O)c1; C#Cc1[c]cnc(S(C)(=O)=O)c1 + [H]; 4.995
formyl: CS(=O)(=O)c1cc(C=O)ccn1; CS(=O)(=O)c1cc(C=O)[c]cn1 + [H]; 4.998
cyano: CS(=O)(=O)c1cc(C#N)ccn1; CS(=O)(=O)c1cc(C#N)[c]cn1 + [H]; 5.020
fluoro: CS(=O)(=O)c1cc(F)ccn1; CS(=O)(=O)c1cc(F)[c]cn1 + [H]; 5.055